Computed vibrations (gas phase, harmonic)

c1ccc2c(c1)CC[C@@H]1CCS[C@H]1C2, C13H16S:

Frequencies (harmonic, cm-1): 62, 81, 130, 159, 212, 238, 279, 298, 321, 355, 437, 447, 453, 510, 520, 556, 586, 604, 704, 733, 741, 765, 794, 820, 849, 866, 896, 915, 937, 949, 964, 993, 998, 1031, 1054, 1069, 1071, 1104, 1115, 1140, 1145, 1170, 1176, 1201, 1213, 1224, 1237, 1248, 1268, 1296, 1304, 1311, 1332, 1341, 1364, 1368, 1378, 1394, 1404, 1479, 1486, 1490, 1493, 1495, 1506, 1530, 1627, 1653, 2991, 3017, 3022, 3026, 3035, 3039, 3066, 3069, 3082, 3085, 3089, 3126, 3168, 3172, 3189, 3204
Zero-point energy: 163.4 kcal/mol
Entropy at 298.15 K (vibrations below 60 cm^-1 counted as 60): 442.0 J/(mol K)
Rotational constants (GHz): 1.371, 0.397, 0.326

CO/C(CB(O)O)=N/CCF, C5H11BFNO3:

Frequencies (harmonic, cm-1): 34, 58, 66, 104, 115, 164, 194, 234, 255, 299, 332, 374, 439, 450, 514, 540, 604, 608, 683, 694, 800, 830, 870, 904, 942, 1037, 1045, 1087, 1102, 1116, 1134, 1171, 1186, 1216, 1242, 1259, 1294, 1307, 1378, 1388, 1420, 1450, 1457, 1478, 1490, 1508, 1510, 1512, 1739, 3031, 3044, 3060, 3063, 3083, 3126, 3142, 3156, 3167, 3794, 3854
Zero-point energy: 111.7 kcal/mol
Entropy at 298.15 K (vibrations below 60 cm^-1 counted as 60): 457.6 J/(mol K)
Rotational constants (GHz): 1.115, 0.994, 0.620

CC(C)(C)c1ccc([SiH3])cc1, C10H16Si:

Frequencies (harmonic, cm-1): 19, 53, 70, 143, 179, 237, 247, 267, 290, 335, 335, 337, 391, 403, 435, 461, 545, 589, 640, 663, 670, 753, 761, 842, 860, 862, 944, 946, 956, 958, 962, 974, 976, 992, 1038, 1048, 1054, 1117, 1137, 1163, 1222, 1241, 1246, 1302, 1311, 1344, 1398, 1400, 1424, 1430, 1488, 1490, 1494, 1509, 1513, 1525, 1542, 1593, 1648, 2242, 2249, 2253, 3029, 3029, 3034, 3104, 3105, 3110, 3112, 3116, 3118, 3161, 3162, 3184, 3208
Zero-point energy: 142.9 kcal/mol
Entropy at 298.15 K (vibrations below 60 cm^-1 counted as 60): 455.4 J/(mol K)
Rotational constants (GHz): 2.508, 0.463, 0.429

COC(=O)N1CC[C@@H](C(N)=O)CC1=O, C8H12N2O4:

Frequencies (harmonic, cm-1): 26, 36, 62, 90, 109, 136, 154, 170, 190, 210, 240, 267, 324, 337, 399, 456, 459, 506, 561, 601, 628, 648, 674, 764, 799, 813, 837, 923, 948, 954, 1004, 1039, 1073, 1106, 1119, 1140, 1179, 1187, 1206, 1231, 1246, 1268, 1300, 1316, 1329, 1350, 1359, 1385, 1428, 1443, 1474, 1482, 1498, 1498, 1508, 1528, 1628, 1768, 1778, 1782, 3028, 3034, 3052, 3054, 3068, 3106, 3127, 3136, 3151, 3185, 3608, 3752
Zero-point energy: 131.9 kcal/mol
Entropy at 298.15 K (vibrations below 60 cm^-1 counted as 60): 499.1 J/(mol K)
Rotational constants (GHz): 1.836, 0.343, 0.313

CNCO, C2H7NO:

Frequencies (harmonic, cm-1): 160, 218, 277, 371, 550, 755, 942, 1006, 1014, 1142, 1156, 1207, 1314, 1383, 1420, 1458, 1502, 1505, 1511, 1537, 2990, 3042, 3077, 3127, 3134, 3546, 3854
Zero-point energy: 61.8 kcal/mol
Entropy at 298.15 K (vibrations below 60 cm^-1 counted as 60): 297.1 J/(mol K)
Rotational constants (GHz): 15.938, 5.372, 4.571